# Enthalpies of isomers, computed (isolated molecules, 298.15 K)

## C16H21F3N2OS (±1.4 kJ/mol)

isomer	enthalpy above the lowest of these (kJ/mol)
FC(F)(F)O/N=C\c1ccc(CSC2CCCCCCC2)nc1	11.1
FC(F)(F)O/N=C/c1ccc(CSC2CCCCCCC2)nc1	0.0

## C8H14O3S (±0.9 kJ/mol)

isomer	enthalpy above the lowest of these (kJ/mol)
COC[C@H]1C[C@H]1/C=C\S(C)(=O)=O	15.2
COC[C@H]1C[C@H]1/C=C/S(C)(=O)=O	6.3
COC[C@H]1C[C@@H]1/C=C\S(C)(=O)=O	3.9
COC[C@H]1C[C@@H]1/C=C/S(C)(=O)=O	0.0

## C9H15NO3 (±1 kJ/mol)

isomer	enthalpy above the lowest of these (kJ/mol)
C=C[C@H](OC(=O)CN(C)C)[C@@H]1CO1	0.3
C=C[C@H](OC(=O)CN(C)C)[C@H]1CO1	0.0

## C8H9NO (±1.9 kJ/mol)

isomer	enthalpy above the lowest of these (kJ/mol)
C#CC[C@](O)(C#N)CC=C	220.8
C[C@H](C=O)c1cccnc1	0.0